Electron affinities of radicals (calculated, gas phase, 298.15 K, ±0.03 eV):

radical: anion | electron affinity (eV)
[O]CCc1ccc([N+](=O)[O-])nc1: O=[N+]([O-])c1ccc(CC[O-])cn1 | 2.718
O=[N+]([O-])c1ccc([S])cc1C(F)(F)F: O=[N+]([O-])c1ccc([S-])cc1C(F)(F)F | 3.443
O=[N+]([O-])c1ccc(S(=O)(=O)C2=N[N]N=C2)cc1: O=[N+]([O-])c1ccc(S(=O)(=O)c2cn[n-]n2)cc1 | 4.763